Calculated geometry and vibrations (gas phase, Å, at the energy minimum)

C#Cc1ccnc(C)n1, C7H6N2:

Harmonic vibrations (cm^-1): 14, 128, 138, 180, 342, 353, 439, 482, 545, 583, 635, 664, 665, 742, 786, 857, 932, 1002, 1005, 1025, 1072, 1126, 1199, 1261, 1314, 1392, 1432, 1468, 1489, 1496, 1595, 1616, 2176, 3055, 3131, 3170, 3179, 3226, 3461
Zero-point energy: 295 kJ/mol
Entropy at 298.15 K (vibrations below 60 cm^-1 counted as 60): 372.1 J/(mol K)
Rotational constants (GHz): 3.518, 1.264, 0.935

15
C#Cc1ccnc(C)n1 C7H6N2
C 0.0783 -1.0275 -0.2489
H 0.2548 -3.9249 -2.5456
C 0.1467 -2.1381 -1.1542
C -0.1910 2.5909 -0.5088
N -0.0049 0.1987 -0.7799
N -0.0543 1.1278 1.4145
H 0.2441 3.3261 0.1612
H -1.2455 2.8347 -0.6413
C 0.1003 -1.2345 1.1275
C 0.0305 -0.1020 1.9209
H 0.2880 2.6258 -1.4826
C 0.2039 -3.0940 -1.8866
C -0.0686 1.2212 0.0784
H 0.1727 -2.2264 1.5448
H 0.0449 -0.1778 3.0004

C#Cc1ccnc(N(C)C)n1, C8H9N3:

Harmonic vibrations (cm^-1): 55, 86, 97, 124, 127, 145, 216, 267, 351, 389, 456, 468, 501, 564, 589, 656, 657, 706, 733, 804, 831, 883, 988, 1002, 1038, 1088, 1108, 1132, 1174, 1234, 1242, 1261, 1293, 1382, 1444, 1453, 1471, 1492, 1494, 1513, 1516, 1574, 1598, 1625, 2174, 3012, 3015, 3104, 3106, 3172, 3174, 3177, 3236, 3464
Zero-point energy: 415 kJ/mol
Entropy at 298.15 K (vibrations below 60 cm^-1 counted as 60): 431.1 J/(mol K)
Rotational constants (GHz): 2.171, 0.791, 0.585

20
C#Cc1ccnc(N(C)C)n1 C8H9N3
C -1.4304 -1.9334 0.4320
C 3.1303 -0.3150 0.0527
C -2.8311 0.0451 -0.0111
C -0.4109 0.2367 0.0498
N 0.7712 -0.3977 0.1517
H -2.2991 -2.2905 0.9804
N -0.5855 1.5332 -0.2776
H 5.1640 -1.3030 0.2207
C 0.5227 2.2352 -0.4786
N -1.5264 -0.4926 0.3151
H 0.3825 3.2770 -0.7392
C 1.7968 1.6980 -0.3779
H -3.5751 -0.4740 0.5890
C 1.8587 0.3442 -0.0577
H -1.4095 -2.4183 -0.5484
H -3.0737 -0.0944 -1.0688
H -0.5270 -2.2023 0.9660
H 2.6871 2.2806 -0.5481
H -2.8602 1.1049 0.2104
C 4.2153 -0.8337 0.1396

C#Cc1ccnc(NC(C)=O)n1, C8H7N3O:

Harmonic vibrations (cm^-1): 43, 74, 99, 130, 194, 198, 208, 331, 346, 398, 463, 485, 518, 566, 582, 666, 666, 701, 702, 712, 758, 807, 848, 869, 993, 1007, 1034, 1055, 1065, 1112, 1221, 1251, 1298, 1328, 1416, 1435, 1456, 1476, 1482, 1533, 1606, 1628, 1766, 2176, 3071, 3149, 3179, 3184, 3236, 3460, 3600
Zero-point energy: 368 kJ/mol
Entropy at 298.15 K (vibrations below 60 cm^-1 counted as 60): 430.5 J/(mol K)
Rotational constants (GHz): 1.621, 0.646, 0.463

19
C#Cc1ccnc(NC(C)=O)n1 C8H7N3O
C 1.5588 -1.1423 1.8745
C 0.0480 2.2060 1.5235
N 1.1315 -1.7376 0.7680
H -0.6190 0.8456 -2.3055
N -0.0105 0.2735 0.1608
C -1.4124 0.1029 -2.3219
C 0.4368 0.8463 1.2866
C -0.2650 3.3481 1.7490
H 0.2735 -2.6056 -1.2250
H 2.1805 -1.7397 2.5284
H -2.0424 0.3049 -1.4596
N -0.0560 -1.6539 -1.1678
H -1.9841 0.1690 -3.2412
C 0.3610 -0.9872 -0.0362
C -0.8454 -1.2826 -2.2532
C 1.2406 0.1700 2.1966
H 1.5926 0.6434 3.0985
O -1.0413 -2.1154 -3.1125
H -0.5473 4.3544 1.9369

C#Cc1ccnc(O)n1, C6H4N2O:

Harmonic vibrations (cm^-1): 130, 140, 191, 349, 418, 468, 482, 557, 569, 603, 665, 667, 708, 755, 809, 850, 982, 1007, 1016, 1105, 1210, 1242, 1289, 1382, 1456, 1505, 1610, 1628, 2177, 3185, 3236, 3462, 3800
Zero-point energy: 237 kJ/mol
Entropy at 298.15 K (vibrations below 60 cm^-1 counted as 60): 351.6 J/(mol K)
Rotational constants (GHz): 3.640, 1.283, 0.949

13
C#Cc1ccnc(O)n1 C6H4N2O
H 0.3637 1.7172 2.3895
C -1.5407 0.7484 -0.0132
C 1.2035 -1.3374 -0.9419
N -1.1798 1.4302 1.0692
C 1.9011 -2.1360 -1.5152
H 2.5052 -2.8419 -2.0294
C 0.4047 -0.3819 -0.2323
C 0.0501 1.1723 1.5087
H 1.8936 0.0673 1.2646
O -2.7752 0.9979 -0.4608
C 0.9007 0.2650 0.8951
H -2.8988 0.4415 -1.2375
N -0.8281 -0.1426 -0.6969